**Conformers (computed, gas phase, atoms numbered as in the SMILES, hydrogens last, from a machine-learned potential, ±0.1 kcal/mol)**

c1cc(-c2ccncc2)cc(C2CCC2)c1

conformer	shape	energy above the lowest (kcal/mol)
1	C2-C3-C4-C5 142°; C10-C11-C12-C13 -57°	0.00
2	C2-C3-C4-C5 -38°; C10-C11-C12-C13 125°	0.03
3	C2-C3-C4-C5 144°; C10-C11-C12-C13 33°	0.10
4	C2-C3-C4-C5 -37°; C10-C11-C12-C13 -146°	0.13
5	C2-C3-C4-C5 142°; C10-C11-C12-C13 -85°	1.50

CN(C)[C@H]1C[C@H](C=O)[C@H](C(N)=O)[C@@H](F)[C@@H]1S

conformer	shape	energy above the lowest (kcal/mol)
1	C1-N2-C4-C5 146°; C5-C6-C7-O8 -86°; C6-C9-C10-N11 -171°; C9-C10-N11-H29 178°; C13-C15-S16-H33 52°; N2 on C4 equatorial; C7 on C6 axial; C10 on C9 equatorial; F14 on C13 equatorial; S16 on C15 equatorial	0.00
2	C1-N2-C4-C5 -58°; C5-C6-C7-O8 5°; C6-C9-C10-N11 108°; C9-C10-N11-H29 18°; C13-C15-S16-H33 43°; N2 on C4 equatorial; C7 on C6 axial; C10 on C9 equatorial; F14 on C13 equatorial; S16 on C15 equatorial	0.92
3	C1-N2-C4-C5 144°; C5-C6-C7-O8 -76°; C6-C9-C10-N11 -179°; C9-C10-N11-H29 175°; C13-C15-S16-H33 -77°; N2 on C4 equatorial; C7 on C6 axial; C10 on C9 equatorial; F14 on C13 equatorial; S16 on C15 equatorial	1.12
4	C1-N2-C4-C5 -57°; C5-C6-C7-O8 -111°; C6-C9-C10-N11 -95°; C9-C10-N11-H29 21°; C13-C15-S16-H33 -149°; N2 on C4 equatorial; C7 on C6 axial; C10 on C9 equatorial; F14 on C13 equatorial; S16 on C15 equatorial; hydrogen bond N11-H···O8 2.25 Å	1.27
5	C1-N2-C4-C5 -83°; C5-C6-C7-O8 4°; C6-C9-C10-N11 -146°; C9-C10-N11-H29 -174°; C13-C15-S16-H33 -85°; N2 on C4 equatorial; C7 on C6 axial; C10 on C9 equatorial; F14 on C13 equatorial; S16 on C15 equatorial	2.66

CN(C)[C@H]1C[C@H](C=O)[C@@H](C(N)=O)[C@H](F)[C@@H]1S

conformer	shape	energy above the lowest (kcal/mol)
1	C1-N2-C4-C5 57°; C5-C6-C7-O8 -112°; C6-C9-C10-N11 -111°; C9-C10-N11-H29 22°; C13-C15-S16-H33 -178°; N2 on C4 axial; C7 on C6 equatorial; C10 on C9 equatorial; F14 on C13 equatorial; S16 on C15 axial	0.00
2	C1-N2-C4-C5 48°; C5-C6-C7-O8 7°; C6-C9-C10-N11 -154°; C9-C10-N11-H29 -169°; C13-C15-S16-H33 -152°; N2 on C4 axial; C7 on C6 equatorial; C10 on C9 equatorial; F14 on C13 equatorial; S16 on C15 axial	0.31
3	C1-N2-C4-C5 76°; C5-C6-C7-O8 -128°; C6-C9-C10-N11 -87°; C9-C10-N11-H29 10°; C13-C15-S16-H33 -51°; hydrogen bond N11-H···O8 2.19 Å	0.73
4	C1-N2-C4-C5 57°; C5-C6-C7-O8 -134°; C6-C9-C10-N11 -75°; C9-C10-N11-H29 177°; C13-C15-S16-H33 -58°; hydrogen bond N11-H···O8 2.15 Å	0.95
5	C1-N2-C4-C5 67°; C5-C6-C7-O8 13°; C6-C9-C10-N11 -180°; C9-C10-N11-H29 173°; C13-C15-S16-H33 -75°; N2 on C4 equatorial; C7 on C6 axial; C10 on C9 axial; F14 on C13 axial; S16 on C15 equatorial	1.60

N[C@H](C#C[C@H]1CCCSC1)[C@H]1CC[C@H](C[C@H]2COCS[C@H]2O)S1

conformer	shape	energy above the lowest (kcal/mol)
1	H24-N1-C2-C3 59°; N1-C2-C11-C12 65°; C13-C14-C15-C16 -177°; C14-C15-C16-C17 -173°; S20-C21-O22-H50 -70°; C4 on C5 axial; C15 on C16 equatorial; O22 on C21 axial	0.00
2	H24-N1-C2-C3 58°; N1-C2-C11-C12 63°; C13-C14-C15-C16 150°; C14-C15-C16-C17 64°; S20-C21-O22-H50 -48°; C4 on C5 axial; C15 on C16 equatorial; O22 on C21 axial	6.16
3	H24-N1-C2-C3 -166°; N1-C2-C11-C12 68°; C13-C14-C15-C16 76°; C14-C15-C16-C17 163°; S20-C21-O22-H50 -45°; C4 on C5 axial; C15 on C16 equatorial; O22 on C21 axial	7.46
4	H24-N1-C2-C3 -165°; N1-C2-C11-C12 62°; C13-C14-C15-C16 -44°; C14-C15-C16-C17 170°; S20-C21-O22-H50 -60°; C4 on C5 axial; C15 on C16 equatorial; O22 on C21 axial	7.50
5	H24-N1-C2-C3 58°; N1-C2-C11-C12 -57°; C13-C14-C15-C16 93°; C14-C15-C16-C17 178°; S20-C21-O22-H50 47°	7.80

CC(C)C/C(=N\O)[C@H]1CO1

conformer	shape	energy above the lowest (kcal/mol)
1	C1-C2-C4-C5 174°; C2-C4-C5-N6 -72°; C5-N6-O7-H20 -178°; C4-C5-C8-C9 -27°	0.00
2	C1-C2-C4-C5 61°; C2-C4-C5-N6 -106°; C5-N6-O7-H20 -179°; C4-C5-C8-C9 -153°	1.43
3	C1-C2-C4-C5 176°; C2-C4-C5-N6 103°; C5-N6-O7-H20 179°; C4-C5-C8-C9 -141°	1.85
4	C1-C2-C4-C5 59°; C2-C4-C5-N6 77°; C5-N6-O7-H20 178°; C4-C5-C8-C9 -145°	1.87

CO[C@](C)(O[C@@H]1CC[C@H]1F)S(=O)(=O)Nc1nccs1

conformer	shape	energy above the lowest (kcal/mol)
1	C1-O2-C3-C4 56°; O2-C3-O5-C6 -41°; C3-O5-C6-C7 -120°; O2-C3-S11-O12 164°; C3-S11-N14-C15 -67°	0.00
2	C1-O2-C3-C4 -178°; O2-C3-O5-C6 66°; C3-O5-C6-C7 -163°; O2-C3-S11-O12 -32°; C3-S11-N14-C15 68°	0.01
3	C1-O2-C3-C4 57°; O2-C3-O5-C6 -43°; C3-O5-C6-C7 -115°; O2-C3-S11-O12 -173°; C3-S11-N14-C15 -108°	3.46
4	C1-O2-C3-C4 177°; O2-C3-O5-C6 128°; C3-O5-C6-C7 180°; O2-C3-S11-O12 -169°; C3-S11-N14-C15 103°	5.94
5	C1-O2-C3-C4 -57°; O2-C3-O5-C6 -16°; C3-O5-C6-C7 -77°; O2-C3-S11-O12 -85°; C3-S11-N14-C15 -68°	6.53